Conformers, calculated (gas phase, atoms numbered as in the SMILES, hydrogens last, machine-learned potential, ±0.1 kcal/mol)

**CO[C@@H]1CN[C@@H]2[C@@H](NS(=O)(=O)c3cc(C)[nH]n3)[C@](O)(Br)C[C@]2(F)C1**

{"conformer": "1", "shape": "C1-O2-C3-C4 -166°; C6-C7-N8-S9 -158°; C7-N8-S9-O10 -170°; N8-S9-C12-C13 -117°; C7-C18-O19-H40 -48°; O2 on C3 axial; C7 on C6 equatorial; C21 on C22 axial; F23 on C22 equatorial; hydrogen bond O19-H···O11 1.85 Å", "energy_above_the_lowest_kcal_per_mol": 0.00}
{"conformer": "2", "shape": "C1-O2-C3-C4 -78°; C6-C7-N8-S9 -5°; C7-N8-S9-O10 -164°; N8-S9-C12-C13 -157°; C7-C18-O19-H40 -43°; hydrogen bond N5-H···O11 2.09 Å; hydrogen bond O19-H···N17 1.90 Å", "energy_above_the_lowest_kcal_per_mol": 0.74}
{"conformer": "3", "shape": "C1-O2-C3-C4 -168°; C6-C7-N8-S9 -107°; C7-N8-S9-O10 173°; N8-S9-C12-C13 -123°; C7-C18-O19-H40 -27°; O2 on C3 axial; C7 on C6 equatorial; C21 on C22 axial; F23 on C22 equatorial", "energy_above_the_lowest_kcal_per_mol": 1.50}
{"conformer": "4", "shape": "C1-O2-C3-C4 -166°; C6-C7-N8-S9 -96°; C7-N8-S9-O10 174°; N8-S9-C12-C13 -104°; C7-C18-O19-H40 -40°; O2 on C3 axial; C7 on C6 equatorial; C21 on C22 axial; F23 on C22 equatorial", "energy_above_the_lowest_kcal_per_mol": 3.25}
{"conformer": "5", "shape": "C1-O2-C3-C4 -70°; C6-C7-N8-S9 -102°; C7-N8-S9-O10 49°; N8-S9-C12-C13 -92°; C7-C18-O19-H40 86°", "energy_above_the_lowest_kcal_per_mol": 3.30}

**O=C/C=C\[C@@H](C=O)C(F)F**

{"conformer": "1", "shape": "O1-C2-C3-C4 13°; C3-C4-C5-C6 156°; C4-C5-C6-O7 -10°; C4-C5-C8-F9 -66°", "energy_above_the_lowest_kcal_per_mol": 0.00}
{"conformer": "2", "shape": "O1-C2-C3-C4 -17°; C3-C4-C5-C6 85°; C4-C5-C6-O7 103°; C4-C5-C8-F9 54°", "energy_above_the_lowest_kcal_per_mol": 0.74}
{"conformer": "3", "shape": "O1-C2-C3-C4 -8°; C3-C4-C5-C6 -52°; C4-C5-C6-O7 -39°; C4-C5-C8-F9 60°", "energy_above_the_lowest_kcal_per_mol": 1.68}
{"conformer": "4", "shape": "O1-C2-C3-C4 -178°; C3-C4-C5-C6 83°; C4-C5-C6-O7 134°; C4-C5-C8-F9 -52°", "energy_above_the_lowest_kcal_per_mol": 2.10}
{"conformer": "5", "shape": "O1-C2-C3-C4 -179°; C3-C4-C5-C6 149°; C4-C5-C6-O7 12°; C4-C5-C8-F9 67°", "energy_above_the_lowest_kcal_per_mol": 2.17}

**COc1cc(NC(C)=O)ccc1Cl**

{"conformer": "1", "shape": "C1-O2-C3-C4 0°; C4-C5-N6-C7 2°; C5-N6-C7-C8 178°", "energy_above_the_lowest_kcal_per_mol": 0.00}
{"conformer": "2", "shape": "C1-O2-C3-C4 0°; C4-C5-N6-C7 -178°; C5-N6-C7-C8 178°", "energy_above_the_lowest_kcal_per_mol": 1.46}

**CC(C)c1ccncc1C(F)(F)F**

{"conformer": "1", "shape": "C1-C2-C4-C5 62°; C8-C9-C10-F11 120°", "energy_above_the_lowest_kcal_per_mol": 0.00}
{"conformer": "2", "shape": "C1-C2-C4-C5 -135°; C8-C9-C10-F11 -16°", "energy_above_the_lowest_kcal_per_mol": 3.91}

**COC/C=C/C=N/CN**

{"conformer": "1", "shape": "C1-O2-C3-C4 -71°; O2-C3-C4-C5 125°; C4-C5-C6-N7 -180°; C6-N7-C8-N9 124°; N7-C8-N9-H20 57°", "energy_above_the_lowest_kcal_per_mol": 0.00}
{"conformer": "2", "shape": "C1-O2-C3-C4 176°; O2-C3-C4-C5 130°; C4-C5-C6-N7 -179°; C6-N7-C8-N9 -125°; N7-C8-N9-H20 60°", "energy_above_the_lowest_kcal_per_mol": 0.17}
{"conformer": "3", "shape": "C1-O2-C3-C4 -81°; O2-C3-C4-C5 -10°; C4-C5-C6-N7 179°; C6-N7-C8-N9 -126°; N7-C8-N9-H20 -57°", "energy_above_the_lowest_kcal_per_mol": 0.43}
{"conformer": "4", "shape": "C1-O2-C3-C4 81°; O2-C3-C4-C5 8°; C4-C5-C6-N7 178°; C6-N7-C8-N9 -179°; N7-C8-N9-H20 57°", "energy_above_the_lowest_kcal_per_mol": 1.85}
{"conformer": "5", "shape": "C1-O2-C3-C4 -71°; O2-C3-C4-C5 126°; C4-C5-C6-N7 -179°; C6-N7-C8-N9 -121°; N7-C8-N9-H20 -56°", "energy_above_the_lowest_kcal_per_mol": 2.42}

**COC/C=C/C=N\CN**

{"conformer": "1", "shape": "C1-O2-C3-C4 180°; O2-C3-C4-C5 -1°; C4-C5-C6-N7 179°; C6-N7-C8-N9 -179°; N7-C8-N9-H20 58°", "energy_above_the_lowest_kcal_per_mol": 0.00}
{"conformer": "2", "shape": "C1-O2-C3-C4 -83°; O2-C3-C4-C5 -8°; C4-C5-C6-N7 -179°; C6-N7-C8-N9 -179°; N7-C8-N9-H20 58°", "energy_above_the_lowest_kcal_per_mol": 0.79}
{"conformer": "3", "shape": "C1-O2-C3-C4 -176°; O2-C3-C4-C5 -127°; C4-C5-C6-N7 -179°; C6-N7-C8-N9 178°; N7-C8-N9-H20 57°", "energy_above_the_lowest_kcal_per_mol": 0.95}